Distorted molecules, computed forces (eV/Å, ±0.009) and positions (Å). Atoms in the order of the SMILES, hydrogens last

## Clc1ccc(CC=C=Cc2ccncc2)cc1

Energy above the relaxed shape: 9.78 eV

Forces:
Cl1 2.83 -6.86 0.16
C2 -2.42 11.54 0.66
C3 -0.10 -3.76 -1.96
C4 2.43 7.72 3.33
C5 -3.55 -3.17 -3.19
C6 4.51 -5.11 -10.75
C7 -3.92 4.00 14.34
C8 -1.94 -2.02 -2.55
C9 2.01 -3.85 0.73
C10 -0.63 8.00 1.36
C11 2.21 -5.25 -0.24
C12 -8.04 -8.28 -5.20
N13 8.96 -4.68 5.60
C14 -7.67 13.56 -4.08
C15 0.59 -2.67 -0.92
C16 3.38 1.92 2.30
C17 7.17 8.03 3.29
H18 -1.88 -0.70 -0.19
H19 -1.82 -3.32 -1.34
H20 -0.05 -0.20 0.71
H21 -0.25 0.26 0.57
H22 2.44 1.66 -2.40
H23 -0.85 3.04 -0.03
H24 0.89 0.89 1.06
H25 0.79 1.41 0.23
H26 2.07 0.67 1.67
H27 0.61 -2.54 0.66
H28 -1.48 -0.11 -0.58
H29 -6.29 -10.17 -3.22

Positions:
Cl1 0.89 -5.19 -1.46
C2 0.12 -3.88 -1.54
C3 0.90 -2.61 -1.12
C4 0.27 -1.48 -1.49
C5 -1.04 -1.12 -1.67
C6 -1.79 0.32 -1.76
C7 -2.02 0.68 -0.56
C8 -1.41 1.64 0.18
C9 -0.73 2.57 0.77
C10 0.49 2.14 1.54
C11 0.94 0.95 1.82
C12 2.20 0.75 2.59
N13 2.71 1.69 3.11
C14 2.40 2.81 3.02
C15 1.20 3.29 2.24
C16 -1.83 -2.32 -2.10
C17 -1.23 -3.57 -2.00
H18 2.01 -2.54 -0.89
H19 0.98 -0.33 -1.10
H20 -2.60 0.22 -2.50
H21 -1.04 0.92 -2.32
H22 -2.90 0.06 0.18
H23 -0.91 3.56 0.72
H24 0.42 0.08 1.27
H25 2.37 -0.36 2.72
H26 2.83 3.72 3.28
H27 0.93 4.42 2.04
H28 -2.85 -2.19 -2.31
H29 -1.62 -4.34 -2.21

## FC1=C[C@H]2CC[C@@H]1C2

Energy above the relaxed shape: 0.23 eV

Forces:
F1 0.27 0.20 -0.23
C2 -0.50 0.45 -0.01
C3 1.53 0.24 -0.15
C4 -1.01 0.33 0.18
C5 -2.28 0.21 1.70
C6 0.07 0.10 0.53
C7 -0.66 -1.30 0.01
C8 1.76 -1.12 -1.48
H9 -0.76 -0.05 -0.02
H10 0.14 -0.37 0.56
H11 0.70 0.80 -0.58
H12 1.12 -0.56 -0.58
H13 -0.10 0.12 0.16
H14 0.24 0.15 -0.95
H15 0.01 0.38 -0.15
H16 -0.66 -0.45 0.29
H17 0.15 0.87 0.72

Positions:
F1 -0.94 -2.14 1.64
C2 -0.61 -1.32 0.63
C3 -1.46 -0.73 -0.21
C4 -0.58 0.26 -1.01
C5 -0.18 1.39 -0.05
C6 0.72 0.70 1.02
C7 0.79 -0.73 0.48
C8 0.72 -0.49 -1.03
H9 -2.52 -0.82 -0.25
H10 -0.97 0.62 -1.98
H11 0.33 2.17 -0.56
H12 -1.10 1.87 0.43
H13 1.73 1.11 0.99
H14 0.34 0.73 2.07
H15 1.56 -1.40 0.88
H16 1.58 0.13 -1.40
H17 0.66 -1.43 -1.64